Computed conformers (gas phase, atoms numbered as in the SMILES, hydrogens last, machine-learned potential, ±0.4 kJ/mol)

NC(=O)[C@H]1C[C@@H](Cl)C[C@H]1NC(=O)Oc1ccc(C=O)cc1O

conformer	shape	relative energy (kJ/mol)
1	H23-N1-C2-O3 -164°; N1-C2-C4-C5 139°; C8-C9-N10-C11 -167°; C9-N10-C11-O12 20°; N10-C11-O13-C14 180°; hydrogen bond O22-H···O3 1.82 Å	0.0
2	H23-N1-C2-O3 -163°; N1-C2-C4-C5 121°; C8-C9-N10-C11 -176°; C9-N10-C11-O12 19°; N10-C11-O13-C14 177°; hydrogen bond O22-H···O3 1.87 Å	0.9
3	H23-N1-C2-O3 -169°; N1-C2-C4-C5 144°; C8-C9-N10-C11 -167°; C9-N10-C11-O12 7°; N10-C11-O13-C14 165°; hydrogen bond O22-H···O12 1.78 Å	9.1
4	H23-N1-C2-O3 -10°; N1-C2-C4-C5 173°; C8-C9-N10-C11 -142°; C9-N10-C11-O12 1°; N10-C11-O13-C14 167°; hydrogen bond N1-H···O12 2.30 Å; hydrogen bond O22-H···O12 1.78 Å	10.4
5	H23-N1-C2-O3 -159°; N1-C2-C4-C5 -168°; C8-C9-N10-C11 -138°; C9-N10-C11-O12 -6°; N10-C11-O13-C14 174°; hydrogen bond N1-H···O12 2.10 Å	19.2

NC(=O)[C@H]1C[C@H](F)C[C@@H]1O

conformer	shape	relative energy (kJ/mol)
1	H11-N1-C2-O3 -7°; N1-C2-C4-C5 150°; C8-C9-O10-H20 -47°	0.0
2	H11-N1-C2-O3 -167°; N1-C2-C4-C5 177°; C8-C9-O10-H20 70°; hydrogen bond N1-H···O10 2.30 Å	5.4
3	H11-N1-C2-O3 10°; N1-C2-C4-C5 152°; C8-C9-O10-H20 171°	7.7

NC(=O)[C@H]1C[C@H](N)[C@@H](OCN(C/C=C/O)c2nn[nH]n2)CCCS1

conformer	shape	relative energy (kJ/mol)
1	H25-N1-C2-O3 -11°; N1-C2-C4-C5 147°; C5-C6-N7-H31 -76°; C6-C8-O9-C10 -67°; C8-O9-C10-N11 -160°; hydrogen bond O15-H···O3 1.85 Å	0.0
2	H25-N1-C2-O3 -166°; N1-C2-C4-C5 -167°; C5-C6-N7-H31 -55°; C6-C8-O9-C10 -72°; C8-O9-C10-N11 -164°; hydrogen bond O15-H···O3 1.89 Å	9.4
3	H25-N1-C2-O3 7°; N1-C2-C4-C5 -133°; C5-C6-N7-H31 65°; C6-C8-O9-C10 -146°; C8-O9-C10-N11 175°	20.5
4	H25-N1-C2-O3 -13°; N1-C2-C4-C5 146°; C5-C6-N7-H31 168°; C6-C8-O9-C10 -154°; C8-O9-C10-N11 -166°	21.3
5	H25-N1-C2-O3 -159°; N1-C2-C4-C5 -37°; C5-C6-N7-H31 -73°; C6-C8-O9-C10 -151°; C8-O9-C10-N11 62°	37.5